Calculated conformers of COc1c(C(F)F)ccnc1[C@@](O)(C(=O)O)[C@@H]1CS1 (isolated molecules, atoms numbered as in the SMILES, hydrogens last, ±0.1 kcal/mol):

{"conformer": "1", "shape": "C1-O2-C3-C4 -77°; C3-C4-C5-F6 -143°; N10-C11-C12-O13 -21°; C11-C12-O13-H26 17°; C11-C12-C14-O15 56°; hydrogen bond O13-H···N10 1.86 Å; hydrogen bond O16-H···O13 1.87 Å", "delta_e_kcal_per_mol": 0.00}
{"conformer": "2", "shape": "C1-O2-C3-C4 75°; C3-C4-C5-F6 144°; N10-C11-C12-O13 -11°; C11-C12-O13-H26 4°; C11-C12-C14-O15 64°; hydrogen bond O13-H···N10 1.83 Å; hydrogen bond O16-H···O13 1.85 Å", "delta_e_kcal_per_mol": 0.62}
{"conformer": "3", "shape": "C1-O2-C3-C4 -69°; C3-C4-C5-F6 -151°; N10-C11-C12-O13 12°; C11-C12-O13-H26 -13°; C11-C12-C14-O15 135°; hydrogen bond O13-H···N10 1.93 Å", "delta_e_kcal_per_mol": 0.92}
{"conformer": "4", "shape": "C1-O2-C3-C4 96°; C3-C4-C5-F6 161°; N10-C11-C12-O13 -163°; C11-C12-O13-H26 138°; C11-C12-C14-O15 -141°; hydrogen bond O13-H···O15 1.89 Å; hydrogen bond O16-H···N10 1.70 Å", "delta_e_kcal_per_mol": 1.24}
{"conformer": "5", "shape": "C1-O2-C3-C4 -55°; C3-C4-C5-F6 79°; N10-C11-C12-O13 14°; C11-C12-O13-H26 -16°; C11-C12-C14-O15 140°; hydrogen bond O13-H···N10 1.94 Å", "delta_e_kcal_per_mol": 1.99}